# Conformers (calculated, gas phase, atoms numbered as in the SMILES, hydrogens last, machine-learned potential, ±0.4 kJ/mol)

## CC(=O)CC(=O)N=[N+]=[N-]

| conformer | shape | ΔE (kJ/mol) |
| --- | --- | --- |
| 1 | C1-C2-C4-C5 175°; C2-C4-C5-O6 99°; C4-C5-N7-N8 175° | 0.00 |
| 2 | C1-C2-C4-C5 -176°; C2-C4-C5-O6 94°; C4-C5-N7-N8 175° | 0.12 |
| 3 | C1-C2-C4-C5 73°; C2-C4-C5-O6 -11°; C4-C5-N7-N8 179° | 0.35 |

## CC(=O)CCC(=O)N=[N+]=[N-]

| conformer | shape | ΔE (kJ/mol) |
| --- | --- | --- |
| 1 | C1-C2-C4-C5 -163°; C2-C4-C5-C6 66°; C4-C5-C6-O7 11°; C5-C6-N8-N9 -180° | 0.00 |
| 2 | C1-C2-C4-C5 180°; C2-C4-C5-C6 180°; C4-C5-C6-O7 0°; C5-C6-N8-N9 -180° | 4.64 |